## Geometry and vibrations (computed, gas phase, Å, at the energy minimum)

### CO/C(=N/[C@@H]1C[C@](NO)(OC)[C@H]1S(N)(=O)=O)[C@@H]1CCSC1, C11H21N3O5S2

42
CO/C(=N/[C@@H]1C[C@](NO)(OC)[C@H]1S(N)(=O)=O)[C@@H]1CCSC1
H 5.1579 -2.2186 -0.8139
H -0.9204 3.7140 -3.3265
C -4.3534 0.7947 0.6017
H 0.2381 0.3221 1.0368
H 2.7659 0.6572 -0.6187
H 4.7617 -2.1294 0.9091
H -2.3845 3.3751 0.6174
O 2.0552 -3.1023 1.7368
H -4.2788 -0.2188 0.9911
H -1.7392 0.4013 0.6594
O -1.5827 -1.7188 -0.7870
O -1.3608 2.5613 -1.7437
H -3.3199 0.1409 -1.1906
H 2.4902 -3.4386 0.9377
C -0.3989 2.9963 -2.7028
O 0.0519 -3.5986 -0.6705
C 2.2468 -1.2478 0.2962
C 0.7432 0.2877 0.0691
O 3.1890 -1.9679 -0.4570
H 2.6612 0.7963 1.1667
N 0.2669 1.2373 -0.8933
S -0.4331 -2.3420 -0.2064
C 4.5345 -1.7208 -0.0788
C -2.2981 2.4165 1.1255
H -5.3828 0.9852 0.3098
H -0.0449 2.1552 -3.2937
H 0.4513 3.4595 -2.2070
N -0.7514 -2.5061 1.3751
H -3.6745 1.8797 -1.1363
H 0.0412 -2.8772 1.8872
C -0.9335 1.6554 -0.8475
H 4.7526 -0.6511 -0.0853
C -3.3765 1.0153 -0.5446
H 1.0706 -1.1699 -1.4959
H -1.1766 -1.6923 1.7931
H -1.5241 2.4832 1.8879
H 3.0381 -1.4498 2.1345
C 2.2755 0.2938 0.2820
S -3.8785 1.9760 1.9162
C -2.0304 1.2987 0.1181
C 0.8868 -1.1715 -0.4208
N 2.1644 -1.6812 1.6691

Frequencies (harmonic, cm-1): 26, 27, 52, 66, 84, 94, 99, 103, 109, 125, 159, 172, 181, 193, 202, 219, 235, 249, 259, 277, 293, 298, 331, 353, 381, 386, 416, 460, 478, 489, 500, 502, 516, 563, 575, 627, 657, 683, 694, 696, 713, 774, 798, 809, 834, 884, 896, 904, 915, 940, 949, 984, 1002, 1023, 1037, 1043, 1063, 1071, 1083, 1110, 1110, 1112, 1119, 1138, 1170, 1184, 1184, 1186, 1194, 1213, 1224, 1231, 1236, 1243, 1249, 1280, 1302, 1308, 1313, 1324, 1330, 1337, 1386, 1394, 1408, 1420, 1456, 1476, 1480, 1487, 1488, 1491, 1497, 1508, 1509, 1509, 1517, 1589, 1713, 3014, 3046, 3057, 3065, 3070, 3070, 3074, 3080, 3095, 3104, 3123, 3126, 3136, 3138, 3146, 3156, 3170, 3462, 3496, 3635, 3673
Zero-point energy: 902.7 kJ/mol
Entropy at 298.15 K (vibrations below 60 cm^-1 counted as 60): 650.1 J/(mol K)
Rotational constants (GHz): 0.412, 0.171, 0.148

### CO/C(=N/[C@@H]1CC[C@@H]2C[C@@](N)(C(F)(F)F)[C@@H]21)c1ccco1, C14H17F3N2O2

38
CO/C(=N/[C@@H]1CC[C@@H]2C[C@@](N)(C(F)(F)F)[C@@H]21)c1ccco1
H -2.8374 1.7582 -1.5347
H 0.6608 -1.9458 -4.5073
H -3.6288 -0.3009 0.1036
F -1.9607 1.1735 4.1438
C -1.4832 0.8237 1.8565
C -1.7369 0.2193 3.2241
C -0.3989 -0.2246 -0.3350
C -2.7476 0.3348 0.1266
C -0.8091 0.9831 -1.1843
C -1.4638 -0.2838 0.7595
F -0.6932 -0.5012 3.6540
F -2.8055 -0.5912 3.2401
H 3.3149 -2.5965 -4.4662
C 1.4138 -1.8263 -3.7505
N -0.3631 1.7352 1.8800
C -2.3307 0.8323 -1.2615
C 2.7331 -2.1339 -3.6896
H -1.5542 -1.2847 1.1755
H -0.4047 2.3355 2.6929
H -3.6478 1.3866 1.8785
H -2.5853 0.0817 -2.0126
C 3.2510 0.0113 1.4239
H -2.6135 2.4293 0.8749
H 2.6245 -0.5579 2.1077
H -0.5292 1.8935 -0.6543
H -0.3288 0.9780 -2.1610
H -0.5448 -1.1223 -0.9417
H 2.9232 1.0495 1.4208
H 4.1598 -1.7891 -1.9773
H 4.2939 -0.0539 1.7149
O 3.1920 -0.5345 0.1107
C 1.9568 -0.5921 -0.4412
C -2.7726 1.4141 1.2333
C 2.0852 -1.1891 -1.7748
H 0.5084 1.2221 1.8674
C 3.1746 -1.7172 -2.3992
N 0.9488 -0.1677 0.1980
O 0.9990 -1.2491 -2.5956

Frequencies (harmonic, cm-1): 16, 35, 44, 61, 89, 101, 118, 125, 160, 199, 214, 220, 221, 240, 251, 286, 297, 337, 363, 398, 403, 420, 458, 485, 512, 539, 576, 589, 602, 608, 623, 667, 732, 737, 760, 772, 784, 834, 845, 852, 868, 887, 896, 901, 922, 930, 944, 972, 978, 1015, 1027, 1040, 1060, 1082, 1102, 1120, 1129, 1161, 1168, 1178, 1184, 1193, 1198, 1203, 1210, 1231, 1243, 1258, 1260, 1274, 1289, 1305, 1312, 1325, 1338, 1344, 1352, 1361, 1393, 1405, 1433, 1476, 1478, 1492, 1492, 1507, 1513, 1518, 1602, 1632, 1725, 3034, 3039, 3048, 3068, 3072, 3090, 3100, 3110, 3124, 3126, 3137, 3165, 3265, 3283, 3292, 3500, 3601
Zero-point energy: 798.8 kJ/mol
Entropy at 298.15 K (vibrations below 60 cm^-1 counted as 60): 586.2 J/(mol K)
Rotational constants (GHz): 0.583, 0.189, 0.159

### CO/C(=N/[C@@H]1CC[C@@H]2C[C@](N)(C(F)(F)F)[C@H]21)c1ccco1, C14H17F3N2O2

38
CO/C(=N/[C@@H]1CC[C@@H]2C[C@](N)(C(F)(F)F)[C@H]21)c1ccco1
N 1.6246 1.8830 -0.7721
C -1.7472 -1.1559 -0.5373
H 0.8805 1.6548 -1.4184
C 2.3307 1.7114 1.6088
H 2.8186 -0.0006 0.4333
C 0.0682 2.8171 0.8831
F -0.9974 2.6478 0.0873
H 0.8639 -1.0529 -0.6158
H 3.2417 -1.5987 2.2670
O -3.0603 -1.4647 -0.4110
H 1.9023 -0.9165 3.1947
C 1.2455 -1.9419 1.3587
C -2.3117 -0.8483 -3.0221
H -2.9100 -2.8508 1.1260
H 3.2343 2.2481 1.3313
C 1.1442 1.7927 0.5867
N -0.9645 -1.2743 0.4508
H 0.5254 -2.4345 2.0092
C -3.4522 -1.9424 0.8726
C 2.2821 0.1784 1.3675
F 0.5175 4.0668 0.6797
H -3.2864 -1.2995 -3.0393
C 0.4520 -0.9807 0.3900
C -1.5173 -0.7295 -1.9233
F -0.3708 2.7623 2.1454
H 0.2686 0.4197 1.9644
H 1.7509 -2.7146 0.7816
O -0.3530 -0.1009 -2.2534
H -3.2535 -1.1937 1.6357
H -4.5162 -2.1378 0.7923
H 0.4397 0.6668 -3.9995
C 0.8230 0.3413 1.0239
H 2.0048 1.9946 2.6080
H -1.9011 -0.1768 -5.1309
C 2.2791 -1.0970 2.1874
H 1.9523 2.8186 -0.9735
C -1.5904 -0.2630 -4.1055
C -0.4180 0.1714 -3.5833

Frequencies (harmonic, cm-1): 13, 34, 51, 52, 68, 107, 120, 132, 141, 172, 183, 207, 225, 253, 264, 287, 304, 330, 362, 370, 386, 408, 431, 487, 495, 524, 553, 581, 599, 606, 611, 647, 710, 728, 734, 756, 783, 821, 844, 850, 880, 895, 900, 915, 927, 940, 959, 968, 992, 1015, 1038, 1046, 1077, 1085, 1102, 1112, 1137, 1162, 1164, 1185, 1190, 1194, 1201, 1209, 1225, 1227, 1241, 1244, 1258, 1264, 1287, 1304, 1314, 1314, 1330, 1339, 1350, 1379, 1415, 1429, 1442, 1477, 1484, 1489, 1490, 1509, 1513, 1522, 1606, 1658, 1727, 3033, 3050, 3055, 3059, 3068, 3077, 3086, 3105, 3126, 3134, 3146, 3166, 3264, 3282, 3290, 3506, 3597
Zero-point energy: 797.9 kJ/mol
Entropy at 298.15 K (vibrations below 60 cm^-1 counted as 60): 591.9 J/(mol K)
Rotational constants (GHz): 0.399, 0.247, 0.214

### CO/C(=N\[C@@H]1CC[C@@H]2C[C@](N)(C(F)(F)F)[C@H]21)c1ccco1, C14H17F3N2O2

38
CO/C(=N\[C@@H]1CC[C@@H]2C[C@](N)(C(F)(F)F)[C@H]21)c1ccco1
H 1.2952 -2.9641 1.7750
H 0.2714 -1.9758 -0.1029
C 1.8833 0.3312 -1.2977
C 1.4311 -1.8839 1.7668
C -4.2889 1.5145 2.1723
C 0.5237 -1.2335 0.6574
H 1.7736 -0.2007 -3.2673
H 1.6439 0.5691 0.8177
F 1.9297 2.5936 -0.5620
H 4.0443 -0.2393 -1.6863
H 2.6137 -1.8991 -0.5932
H 0.4439 -0.5998 -2.3781
H 1.1069 -1.5057 2.7342
N 1.4538 -0.5352 -2.3683
H -4.7635 2.1612 2.8879
H -2.4692 1.2527 -1.4394
C 2.9319 -1.5135 1.4782
C 2.7976 -1.0332 0.0462
C -2.8949 1.2323 2.0425
H -5.9365 0.6879 0.9087
H -3.3296 -0.2413 -1.8883
O -4.0059 0.0972 0.4694
F 0.1912 1.9481 -1.6557
C 3.3748 0.0653 -0.8858
H 3.5948 -2.3651 1.6200
C -2.3558 0.2281 -1.7862
H 3.2602 -0.7095 2.1378
O -1.5226 -0.5252 -0.8985
C -2.7784 0.3717 0.9980
H -1.8407 0.2317 -2.7421
H -2.0795 1.6027 2.6363
C 1.5188 1.7813 -1.5415
F 2.0673 2.2326 -2.6819
C 1.5141 -0.2397 0.0921
C -4.9091 0.8012 1.2005
H 3.7839 0.9150 -0.3425
C -1.5994 -0.3002 0.4410
N -0.6752 -0.6528 1.2357

Frequencies (harmonic, cm-1): 28, 41, 47, 66, 71, 104, 111, 124, 141, 153, 173, 204, 224, 254, 277, 295, 304, 324, 331, 366, 382, 402, 427, 486, 498, 532, 555, 586, 604, 608, 639, 649, 713, 731, 744, 754, 761, 807, 834, 840, 876, 891, 900, 920, 920, 929, 956, 965, 996, 1022, 1035, 1061, 1075, 1083, 1102, 1110, 1130, 1146, 1162, 1181, 1185, 1187, 1192, 1200, 1224, 1226, 1230, 1244, 1258, 1261, 1285, 1301, 1311, 1312, 1332, 1337, 1346, 1369, 1418, 1419, 1435, 1484, 1487, 1492, 1501, 1513, 1514, 1536, 1630, 1652, 1705, 3033, 3047, 3052, 3058, 3061, 3072, 3078, 3106, 3128, 3147, 3148, 3156, 3263, 3280, 3292, 3505, 3600
Zero-point energy: 797.1 kJ/mol
Entropy at 298.15 K (vibrations below 60 cm^-1 counted as 60): 594.3 J/(mol K)
Rotational constants (GHz): 0.491, 0.217, 0.181

### CO/C(=N\O)C(F)(F)/C=C/c1nnn[nH]1, C6H7F2N5O2

22
CO/C(=N\O)C(F)(F)/C=C/c1nnn[nH]1
N -4.6636 0.4959 1.3866
N -4.4516 1.1118 2.5004
C -1.1740 1.1095 1.0378
H 4.2671 -0.5999 -2.3102
C 3.4260 -1.1695 -1.9313
N -3.1431 1.4139 2.5092
C 1.5002 -0.4837 -0.6966
H -1.3113 0.1656 -0.8399
H 0.9086 -3.3951 -0.5625
H 3.7619 -2.0821 -1.4529
N -3.5239 0.3857 0.6610
N 0.8102 -1.5471 -0.5518
O 2.7887 -0.3004 -0.9800
C -0.6813 0.6576 -0.1138
F 0.8461 1.5460 -1.6261
C -2.5792 0.9651 1.3748
H 2.7404 -1.4064 -2.7410
H -2.7401 1.9061 3.2866
O 1.5664 -2.7106 -0.7047
F 1.4229 1.5268 0.4725
H -0.5298 1.5937 1.7586
C 0.7593 0.8170 -0.4767

Frequencies (harmonic, cm-1): 29, 35, 46, 76, 98, 103, 175, 180, 210, 225, 264, 312, 316, 344, 387, 391, 419, 433, 511, 578, 600, 707, 722, 726, 750, 836, 856, 870, 954, 987, 1009, 1016, 1072, 1083, 1101, 1124, 1134, 1180, 1224, 1234, 1259, 1276, 1327, 1359, 1381, 1420, 1453, 1489, 1501, 1512, 1582, 1729, 1735, 3069, 3162, 3181, 3199, 3221, 3665, 3838
Zero-point energy: 398.8 kJ/mol
Entropy at 298.15 K (vibrations below 60 cm^-1 counted as 60): 506.4 J/(mol K)
Rotational constants (GHz): 1.396, 0.264, 0.241

### CO/C(=N/O)[C@@]1(C(F)(F)F)C[C@@H](O)C[C@@H]1CNC=O, C10H15F3N2O4

34
CO/C(=N/O)[C@@]1(C(F)(F)F)C[C@@H](O)C[C@@H]1CNC=O
H 3.1546 0.4225 -1.3517
C -0.7583 -1.6764 -0.2237
C 0.7013 -1.1233 1.6755
N -1.1073 2.7540 0.6417
H -3.0160 -2.1500 -1.5601
F -0.4023 -1.0300 2.4314
O 0.6662 3.9308 1.4498
O -1.9299 -1.0068 -0.2110
C 0.0939 0.7128 -0.0028
F 1.1834 -2.3523 1.8502
H -1.5588 0.8792 1.3836
H 2.0478 1.4743 0.5555
H 1.6482 1.1856 -2.9486
C 1.4445 1.3397 -0.3418
H 1.5550 -1.7746 -1.4115
C 0.4135 -0.8055 0.2061
C -0.4007 3.8838 0.8720
H -0.5162 0.7495 -0.9050
N -0.7912 -2.9080 -0.5607
H -3.2100 -2.6003 0.1413
H 1.3408 2.3151 -0.8162
H 0.2309 -4.4331 -0.7828
O 1.4715 0.3288 -2.5547
C -0.6770 1.4431 1.0951
H -3.9204 -1.0722 -0.4571
C 2.0732 0.3071 -1.2591
O 0.4589 -3.5409 -0.5146
F 1.6042 -0.2765 2.1904
C -3.0907 -1.7653 -0.5455
H -0.8999 4.7799 0.4750
C 1.7067 -1.0337 -0.6361
H -1.9714 2.8377 0.1378
H -0.0542 1.5972 1.9734
H 2.5098 -1.3922 0.0042

Frequencies (harmonic, cm-1): 38, 47, 61, 72, 78, 114, 118, 131, 170, 177, 199, 210, 221, 235, 247, 285, 298, 308, 314, 328, 341, 356, 368, 400, 428, 466, 493, 521, 549, 568, 597, 611, 687, 707, 748, 754, 786, 829, 867, 912, 954, 981, 994, 1007, 1032, 1037, 1039, 1060, 1102, 1108, 1147, 1152, 1184, 1189, 1208, 1211, 1220, 1221, 1232, 1258, 1287, 1295, 1324, 1340, 1355, 1366, 1384, 1393, 1409, 1421, 1423, 1426, 1481, 1487, 1490, 1491, 1494, 1510, 1549, 1701, 1764, 2987, 3048, 3055, 3071, 3079, 3095, 3101, 3122, 3135, 3155, 3167, 3177, 3651, 3836, 3848
Zero-point energy: 699.2 kJ/mol
Entropy at 298.15 K (vibrations below 60 cm^-1 counted as 60): 589.6 J/(mol K)
Rotational constants (GHz): 0.504, 0.293, 0.286